## Conformers of OCCNC(=S)NCCO, computed (gas phase, atoms numbered as in the SMILES, hydrogens last, from a machine-learned potential, ±0.4 kJ/mol)

{"conformer": "1", "shape": "H11-O1-C2-C3 -92°; O1-C2-C3-N4 52°; C2-C3-N4-C5 75°; C3-N4-C5-S6 16°; N4-C5-N7-C8 52°; hydrogen bond O1-H···O10 1.99 Å", "relative_energy_kj_per_mol": 0.00}
{"conformer": "2", "shape": "H11-O1-C2-C3 -166°; O1-C2-C3-N4 73°; C2-C3-N4-C5 -96°; C3-N4-C5-S6 -158°; N4-C5-N7-C8 175°; hydrogen bond N7-H···O1 1.95 Å", "relative_energy_kj_per_mol": 6.23}
{"conformer": "3", "shape": "H11-O1-C2-C3 158°; O1-C2-C3-N4 -73°; C2-C3-N4-C5 97°; C3-N4-C5-S6 156°; N4-C5-N7-C8 -175°; hydrogen bond N7-H···O1 1.95 Å", "relative_energy_kj_per_mol": 7.97}
{"conformer": "4", "shape": "H11-O1-C2-C3 -90°; O1-C2-C3-N4 58°; C2-C3-N4-C5 80°; C3-N4-C5-S6 4°; N4-C5-N7-C8 -170°", "relative_energy_kj_per_mol": 8.16}
{"conformer": "5", "shape": "H11-O1-C2-C3 171°; O1-C2-C3-N4 -62°; C2-C3-N4-C5 -86°; C3-N4-C5-S6 -11°; N4-C5-N7-C8 -174°", "relative_energy_kj_per_mol": 8.69}